# Reaction enthalpies from bond strengths, calculated (gas phase, 298.15 K, bond dissociation enthalpies in kcal/mol, machine-learned potential, ±0.5 kcal/mol)

ClCC1CCC1 + BrBr -> BrC1CCC1 + ClCBr: ΔH -1.6 kcal/mol
  broken: C-C in ClCC1CCC1 90.0, Br-Br in BrBr 46.0
  formed: C-Br in BrC1CCC1 73.0, C-Br in ClCBr 64.6

FCC1CCC1C1CC1 + ClCl -> FCCl + ClC1CCC1C1CC1: ΔH -21.4 kcal/mol
  broken: C-C in FCC1CCC1C1CC1 93.9, Cl-Cl in ClCl 57.8
  formed: C-Cl in FCCl 84.9, C-Cl in ClC1CCC1C1CC1 88.2

N#CC1CCC1 + Cl -> N#CC1CCC1Cl + [H][H]: ΔH 13.8 kcal/mol
  broken: C-H in N#CC1CCC1 101.6, Cl-H in Cl 103.0
  formed: C-Cl in N#CC1CCC1Cl 86.7, H-H in [H][H] 104.1

NC(=O)C1CCC1N + C -> CC(N)=O + NC1CCC1: ΔH 7.5 kcal/mol
  broken: C-C in NC(=O)C1CCC1N 91.3, C-H in C 104.7
  formed: C-C in CC(N)=O 87.7, C-H in NC1CCC1 100.8